## Conformers, calculated (gas phase, atoms numbered as in the SMILES, hydrogens last, from a machine-learned potential, ±0.4 kJ/mol)

### COC(=O)[C@H]1[C@H]2CC[C@H](C=O)[C@H]2NC[C@@H]1C(N)=O

{"conformer": "1", "shape": "C1-O2-C3-O4 1°; O2-C3-C5-C6 69°; C8-C9-C10-O11 -5°; C14-C15-C16-N17 141°; C15-C16-N17-H35 22°; C3 on C5 equatorial; C7 on C6 axial; C9 on C12 equatorial; C16 on C15 equatorial; hydrogen bond N17-H···O4 2.21 Å", "delta_e_kj_per_mol": 0.0}
{"conformer": "2", "shape": "C1-O2-C3-O4 1°; O2-C3-C5-C6 71°; C8-C9-C10-O11 -116°; C14-C15-C16-N17 143°; C15-C16-N17-H35 171°; C3 on C5 equatorial; C7 on C6 axial; C9 on C12 equatorial; C16 on C15 equatorial; hydrogen bond N17-H···O4 2.19 Å", "delta_e_kj_per_mol": 1.7}
{"conformer": "3", "shape": "C1-O2-C3-O4 2°; O2-C3-C5-C6 -120°; C8-C9-C10-O11 -1°; C14-C15-C16-N17 95°; C15-C16-N17-H35 174°; C3 on C5 equatorial; C7 on C6 axial; C9 on C12 equatorial; C16 on C15 equatorial", "delta_e_kj_per_mol": 11.0}
{"conformer": "4", "shape": "C1-O2-C3-O4 -2°; O2-C3-C5-C6 -95°; C8-C9-C10-O11 -3°; C14-C15-C16-N17 142°; C15-C16-N17-H35 16°; C3 on C5 equatorial; C7 on C6 axial; C9 on C12 equatorial; C16 on C15 equatorial", "delta_e_kj_per_mol": 12.5}

### COC(=O)[C@H]1[C@H](S)[C@H](N(C)CC(C)C)[C@](CO)([N+](=O)[O-])C[C@@H]1C

{"conformer": "1", "shape": "C1-O2-C3-O4 3°; O2-C3-C5-C6 120°; C5-C6-S7-H29 -60°; C6-C8-N9-C10 -40°; C8-N9-C11-C12 156°; C3 on C5 equatorial; S7 on C6 equatorial; N9 on C8 axial; C16 on C15 axial; N18 on C15 equatorial; C23 on C22 equatorial; hydrogen bond O17-H···O19 2.06 Å", "delta_e_kj_per_mol": 0.0}
{"conformer": "2", "shape": "C1-O2-C3-O4 3°; O2-C3-C5-C6 121°; C5-C6-S7-H29 -59°; C6-C8-N9-C10 99°; C8-N9-C11-C12 -161°; C3 on C5 equatorial; S7 on C6 equatorial; N9 on C8 axial; C16 on C15 axial; N18 on C15 equatorial; C23 on C22 equatorial; hydrogen bond O17-H···O19 2.07 Å", "delta_e_kj_per_mol": 0.8}
{"conformer": "3", "shape": "C1-O2-C3-O4 -4°; O2-C3-C5-C6 -55°; C5-C6-S7-H29 -56°; C6-C8-N9-C10 97°; C8-N9-C11-C12 -162°; C3 on C5 equatorial; S7 on C6 equatorial; N9 on C8 axial; C16 on C15 axial; N18 on C15 equatorial; C23 on C22 equatorial; hydrogen bond O17-H···O19 2.07 Å", "delta_e_kj_per_mol": 3.9}
{"conformer": "4", "shape": "C1-O2-C3-O4 3°; O2-C3-C5-C6 122°; C5-C6-S7-H29 -59°; C6-C8-N9-C10 107°; C8-N9-C11-C12 -138°; C3 on C5 equatorial; S7 on C6 equatorial; N9 on C8 axial; C16 on C15 axial; N18 on C15 equatorial; C23 on C22 equatorial; hydrogen bond O17-H···O19 2.05 Å", "delta_e_kj_per_mol": 18.1}
{"conformer": "5", "shape": "C1-O2-C3-O4 -1°; O2-C3-C5-C6 167°; C5-C6-S7-H29 -90°; C6-C8-N9-C10 60°; C8-N9-C11-C12 -176°; C3 on C5 axial; S7 on C6 axial; N9 on C8 equatorial; C16 on C15 equatorial; N18 on C15 axial; C23 on C22 axial; hydrogen bond O17-H···N9 1.99 Å", "delta_e_kj_per_mol": 37.5}

### COC(=O)[C@H]1[C@H](S)[C@@H](N(C)CC(C)C)[C@@](CO)([N+](=O)[O-])C[C@@H]1C

{"conformer": "1", "shape": "C1-O2-C3-O4 0°; O2-C3-C5-C6 -50°; C5-C6-S7-H29 67°; C6-C8-N9-C10 37°; C8-N9-C11-C12 -108°; C3 on C5 equatorial; S7 on C6 equatorial; N9 on C8 equatorial; C16 on C15 equatorial; N18 on C15 axial; C23 on C22 equatorial", "delta_e_kj_per_mol": 0.0}
{"conformer": "2", "shape": "C1-O2-C3-O4 -3°; O2-C3-C5-C6 -58°; C5-C6-S7-H29 -171°; C6-C8-N9-C10 78°; C8-N9-C11-C12 158°; C3 on C5 equatorial; S7 on C6 equatorial; N9 on C8 equatorial; C16 on C15 equatorial; N18 on C15 axial; C23 on C22 equatorial", "delta_e_kj_per_mol": 4.5}
{"conformer": "3", "shape": "C1-O2-C3-O4 -1°; O2-C3-C5-C6 137°; C5-C6-S7-H29 74°; C6-C8-N9-C10 29°; C8-N9-C11-C12 -158°; C3 on C5 equatorial; S7 on C6 equatorial; N9 on C8 equatorial; C16 on C15 equatorial; N18 on C15 axial; C23 on C22 equatorial", "delta_e_kj_per_mol": 6.1}
{"conformer": "4", "shape": "C1-O2-C3-O4 0°; O2-C3-C5-C6 -50°; C5-C6-S7-H29 68°; C6-C8-N9-C10 -104°; C8-N9-C11-C12 142°; C3 on C5 equatorial; S7 on C6 equatorial; N9 on C8 equatorial; C16 on C15 equatorial; N18 on C15 axial; C23 on C22 equatorial", "delta_e_kj_per_mol": 9.8}
{"conformer": "5", "shape": "C1-O2-C3-O4 -2°; O2-C3-C5-C6 -57°; C5-C6-S7-H29 -168°; C6-C8-N9-C10 76°; C8-N9-C11-C12 151°; C3 on C5 equatorial; S7 on C6 equatorial; N9 on C8 equatorial; C16 on C15 equatorial; N18 on C15 axial; C23 on C22 equatorial", "delta_e_kj_per_mol": 15.5}

### COC(=O)[C@H]1[C@H](Cc2ccnnn2)CCC[C@H]1C

{"conformer": "1", "shape": "C1-O2-C3-O4 -1°; O2-C3-C5-C6 161°; C5-C6-C7-C8 167°; C6-C7-C8-C9 -76°; C3 on C5 equatorial; C7 on C6 equatorial; C18 on C17 axial", "delta_e_kj_per_mol": 0.0}
{"conformer": "2", "shape": "C1-O2-C3-O4 2°; O2-C3-C5-C6 -41°; C5-C6-C7-C8 73°; C6-C7-C8-C9 -110°; C3 on C5 equatorial; C7 on C6 equatorial; C18 on C17 axial", "delta_e_kj_per_mol": 6.2}
{"conformer": "3", "shape": "C1-O2-C3-O4 -1°; O2-C3-C5-C6 160°; C5-C6-C7-C8 -179°; C6-C7-C8-C9 122°; C3 on C5 equatorial; C7 on C6 equatorial; C18 on C17 axial", "delta_e_kj_per_mol": 6.2}
{"conformer": "4", "shape": "C1-O2-C3-O4 1°; O2-C3-C5-C6 -28°; C5-C6-C7-C8 171°; C6-C7-C8-C9 -74°; C3 on C5 equatorial; C7 on C6 equatorial; C18 on C17 axial", "delta_e_kj_per_mol": 7.5}
{"conformer": "5", "shape": "C1-O2-C3-O4 -1°; O2-C3-C5-C6 130°; C5-C6-C7-C8 62°; C6-C7-C8-C9 76°; C3 on C5 axial; C7 on C6 axial; C18 on C17 equatorial", "delta_e_kj_per_mol": 8.0}

### COC(=O)[C@H]1[C@H](Cc2ccnnn2)CCC[C@@H]1C

{"conformer": "1", "shape": "C1-O2-C3-O4 1°; O2-C3-C5-C6 -65°; C5-C6-C7-C8 -67°; C6-C7-C8-C9 86°; C3 on C5 equatorial; C7 on C6 equatorial; C18 on C17 equatorial", "delta_e_kj_per_mol": 0.0}
{"conformer": "2", "shape": "C1-O2-C3-O4 -1°; O2-C3-C5-C6 -65°; C5-C6-C7-C8 78°; C6-C7-C8-C9 -121°; C3 on C5 equatorial; C7 on C6 equatorial; C18 on C17 equatorial", "delta_e_kj_per_mol": 0.9}
{"conformer": "3", "shape": "C1-O2-C3-O4 -2°; O2-C3-C5-C6 131°; C5-C6-C7-C8 166°; C6-C7-C8-C9 -74°; C3 on C5 equatorial; C7 on C6 equatorial; C18 on C17 equatorial", "delta_e_kj_per_mol": 2.0}

### COC(=O)[C@H]1[C@@H](Cc2ccnnn2)CCC[C@H]1C

{"conformer": "1", "shape": "C1-O2-C3-O4 0°; O2-C3-C5-C6 -175°; C5-C6-C7-C8 -148°; C6-C7-C8-C9 78°; C3 on C5 equatorial; C7 on C6 axial; C18 on C17 axial", "delta_e_kj_per_mol": 0.0}
{"conformer": "2", "shape": "C1-O2-C3-O4 1°; O2-C3-C5-C6 50°; C5-C6-C7-C8 -68°; C6-C7-C8-C9 109°; C3 on C5 equatorial; C7 on C6 axial; C18 on C17 axial", "delta_e_kj_per_mol": 6.3}
{"conformer": "3", "shape": "C1-O2-C3-O4 -1°; O2-C3-C5-C6 32°; C5-C6-C7-C8 -154°; C6-C7-C8-C9 78°; C3 on C5 equatorial; C7 on C6 axial; C18 on C17 axial", "delta_e_kj_per_mol": 6.7}